## Geometry, computed (gas phase, Å, at the energy minimum)

18
C5H8F3NO
F -0.303 2.323 2.478
C -1.186 1.224 0.591
C 0.125 1.283 -0.155
C 0.123 -0.999 -0.803
H -1.760 0.335 0.345
H 0.621 2.250 -0.161
O 1.781 -1.592 -2.451
F -0.276 0.168 2.488
N 0.701 0.340 -0.776
F -2.138 1.223 2.739
H -0.668 -1.025 -1.556
H 2.001 -0.659 -2.368
H 0.820 -2.967 -1.325
C 1.222 -1.962 -1.210
H 1.987 -1.986 -0.427
H -0.295 -1.297 0.162
H -1.783 2.102 0.348
C -0.974 1.235 2.083
SMILES: OCC/N=C\CC(F)(F)F

26
C8H16FN
H 1.237 2.111 0.923
H 0.227 3.032 -0.209
H 1.410 1.469 -2.485
C -1.116 -0.875 -0.673
C -0.097 -1.958 -0.331
H 0.487 -0.808 2.889
H -1.581 0.040 1.772
C 0.470 1.042 -2.142
H -0.375 1.301 1.871
H -0.850 -2.429 1.624
N 0.505 0.968 -0.686
C 0.084 -2.069 1.181
C 0.969 2.231 -0.123
C -0.592 0.337 1.417
H 0.852 -2.807 1.416
H -0.350 1.664 -2.517
H -2.081 -1.118 -0.225
H 1.866 2.534 -0.657
C 0.438 -0.721 1.803
H -0.423 -2.914 -0.743
H 0.386 0.049 -2.577
F -1.773 1.367 -0.347
C -0.695 0.466 -0.095
H -1.281 -0.796 -1.746
H 1.424 -0.406 1.454
H 0.860 -1.711 -0.794
SMILES: CN(C)C1(F)CCCCC1